## Computed isomers (gas phase, 298.15 K)

### C9H15NO3 (±0.6 kcal/mol)

isomer: relative enthalpy (kcal/mol)
- C=C(C)C[C@H](NC(C)=O)OC(C)=O: 0.0
- CC(C)(C)C[C@](O)(C#N)CC(=O)O: 0.6
- CC(=O)O[C@](O)(C#N)CC(C)(C)C: 6.1
- COC(=O)C[C@](O)(C#N)C(C)(C)C: 7.9
- CC(=O)N[C@H](O)/C=C/C(=O)C(C)C: 9.4
- COC(=O)[C@](O)(C#N)CC(C)(C)C: 15.3

### C6H15NO4S2 (±0.6 kcal/mol)

- CC(C)CS(=O)(=O)NCS(C)(=O)=O: 0.0
- CC(C)CNS(=O)(=O)CS(C)(=O)=O: 0.6
- CS(=O)(=O)CC[C@H](CN)S(C)(=O)=O: 1.7

### C7H14BClO2S (±0.2 kcal/mol)

- CS[C@H]1C[C@@H](Cl)CC[C@@H]1B(O)O: 0.0
- CS[C@H]1C[C@H](Cl)CC[C@@H]1B(O)O: 0.1
- CS[C@H]1C[C@H](Cl)CC[C@H]1B(O)O: 1.9
- CS[C@H]1C[C@@H](Cl)CC[C@H]1B(O)O: 6.0

### C5H9NO3S (±0.2 kcal/mol)

- C[S@](=O)[C@](O)(C#N)CCO: 0.0
- C[S@](=O)[C@@](O)(C#N)CCO: 0.4

### C12H15N5O6 (±0.3 kcal/mol)

- NC(=O)CO[C@H]1[C@@H](N)c2onc(OCc3cocn3)c2[C@H]1NO: 0.0
- NC(=O)CO[C@H]1[C@H](N)c2onc(OCc3cocn3)c2[C@H]1NO: 0.1
- NC(=O)CO[C@@H]1[C@@H](N)c2onc(OCc3cocn3)c2[C@H]1NO: 0.8
- NC(=O)CO[C@H]1[C@@H](N)c2onc(OCc3cocn3)c2[C@@H]1NO: 1.4

### C12H22O2 (±0.6 kcal/mol)

- CC[C@H]1CC[C@H](C(C)C)C[C@@H]1C(=O)O: 0.0
- CO[C@H]1CC[C@H](C=O)C[C@H]1C(C)(C)C: 34.5